## Calculated conformers (isolated molecules, atoms numbered as in the SMILES, hydrogens last, ±0.1 kcal/mol)

### CC(=O)c1ccnc(C(=O)O)c1

conformer: shape | energy above the lowest (kcal/mol)
1: C1-C2-C4-C5 180°; N7-C8-C9-O10 -180°; C8-C9-O11-H18 0°; hydrogen bond O11-H···N7 1.99 Å | 0.00
2: C1-C2-C4-C5 0°; N7-C8-C9-O10 -180°; C8-C9-O11-H18 0°; hydrogen bond O11-H···N7 1.99 Å | 1.32
3: C1-C2-C4-C5 -180°; N7-C8-C9-O10 180°; C8-C9-O11-H18 180° | 3.48
4: C1-C2-C4-C5 1°; N7-C8-C9-O10 -179°; C8-C9-O11-H18 -180° | 4.49
5: C1-C2-C4-C5 180°; N7-C8-C9-O10 0°; C8-C9-O11-H18 -180° | 5.04

### CC(=O)c1ccnc(C(C)(C)C)c1

1: C1-C2-C4-C5 0°; N7-C8-C9-C10 180° | 0.00
2: C1-C2-C4-C5 180°; N7-C8-C9-C10 180° | 0.08
3: C1-C2-C4-C5 0°; N7-C8-C9-C10 0° | 0.86
4: C1-C2-C4-C5 -180°; N7-C8-C9-C10 0° | 0.90

### CC(=O)c1ccnc(C(F)(F)F)c1

1: C1-C2-C4-C5 -180°; N7-C8-C9-F10 111° | 0.00
2: C1-C2-C4-C5 0°; N7-C8-C9-F10 1° | 0.45

### CC(=O)c1ccnc(C2CC2)c1

1: C1-C2-C4-C5 1°; N7-C8-C9-C10 -34° | 0.00
2: C1-C2-C4-C5 -178°; N7-C8-C9-C10 -35° | 0.04
3: C1-C2-C4-C5 -180°; N7-C8-C9-C10 145° | 1.81

### CC(=O)c1ccnc(Cc2ccccc2)c1

1: C1-C2-C4-C5 180°; N7-C8-C9-C10 162°; C8-C9-C10-C11 103° | 0.00
2: C1-C2-C4-C5 -179°; N7-C8-C9-C10 94°; C8-C9-C10-C11 112° | 0.38
3: C1-C2-C4-C5 -178°; N7-C8-C9-C10 107°; C8-C9-C10-C11 110° | 0.38
4: C1-C2-C4-C5 -2°; N7-C8-C9-C10 82°; C8-C9-C10-C11 -77° | 0.48
5: C1-C2-C4-C5 0°; N7-C8-C9-C10 -96°; C8-C9-C10-C11 74° | 0.51

### CC(=O)c1ccnc(N(C)C)c1

1: C1-C2-C4-C5 1°; N7-C8-N9-C10 166° | 0.00
2: C1-C2-C4-C5 178°; N7-C8-N9-C10 -16° | 0.51